Relaxed molecules, calculated positions (Å). Atoms in the order of the SMILES, hydrogens last

CC[C@@H](O)/C=C/F:

16
CC[C@@H](O)/C=C/F
C -1.124 -1.417 -0.702
C -0.663 -0.974 0.677
C -0.118 0.443 0.684
O 0.120 0.775 2.051
C 1.140 0.579 -0.112
C 1.247 1.448 -1.105
F 2.376 1.579 -1.816
H -0.302 -1.409 -1.417
H -1.902 -0.755 -1.083
H -1.533 -2.425 -0.670
H -1.491 -1.008 1.386
H 0.111 -1.640 1.061
H -0.878 1.114 0.265
H 0.571 1.622 2.072
H 1.983 -0.048 0.153
H 0.466 2.116 -1.442

C=C[C@@H](OC/C=C\C(C)=O)[S@](C)=O:

27
C=C[C@@H](OC/C=C\C(C)=O)[S@](C)=O
C -0.460 3.543 1.000
C -1.347 3.007 0.164
C -1.340 1.572 -0.246
O -0.324 0.854 0.373
C 0.233 -0.178 -0.453
C 1.228 -0.901 0.390
C 2.060 -1.867 -0.017
C 2.113 -2.354 -1.414
C 3.119 -3.434 -1.710
O 1.382 -1.901 -2.275
S -3.004 0.825 0.111
C -2.859 0.855 1.897
O -2.907 -0.601 -0.290
H -0.513 4.590 1.262
H 0.333 2.946 1.423
H -2.140 3.610 -0.262
H -1.283 1.483 -1.336
H 0.706 0.268 -1.332
H -0.552 -0.850 -0.798
H 1.246 -0.596 1.429
H 2.732 -2.323 0.698
H 2.918 -4.307 -1.089
H 4.122 -3.086 -1.462
H 3.068 -3.708 -2.759
H -2.843 1.885 2.247
H -3.737 0.338 2.276
H -1.950 0.329 2.174

C=C/C=C(\C(=O)NC(C)=O)c1cccs1:

26
C=C/C=C(\C(=O)NC(C)=O)c1cccs1
C 3.750 -0.942 -0.886
C 2.505 -0.450 -0.807
C 1.744 -0.468 0.426
C 0.475 -0.035 0.597
C -0.321 0.529 -0.548
O -0.757 1.659 -0.545
N -0.524 -0.376 -1.572
C -1.197 -0.211 -2.792
C -1.817 1.119 -3.090
O -1.240 -1.157 -3.544
C -0.214 -0.054 1.881
C -1.407 0.543 2.213
C -1.789 0.306 3.559
C -0.887 -0.468 4.229
S 0.430 -0.918 3.233
H 4.232 -1.380 -0.022
H 4.306 -0.916 -1.810
H 2.052 -0.015 -1.688
H 2.275 -0.839 1.297
H -0.140 -1.301 -1.452
H -2.258 1.060 -4.080
H -1.072 1.909 -3.040
H -2.571 1.358 -2.344
H -1.964 1.153 1.520
H -2.689 0.696 4.009
H -0.923 -0.800 5.253